## Enthalpies of isomers (calculated, gas phase, 298.15 K, from a machine-learned potential, ±1 kJ/mol)

### C9H12O3

{"isomer": "C=C(CO/C=C\\[C@@H]1CO1)C(C)=O", "delta_h_relative_to_the_lowest_isomer_listed_kj_per_mol": 0}
{"isomer": "C=C(CO/C=C/[C@@H]1CO1)C(C)=O", "delta_h_relative_to_the_lowest_isomer_listed_kj_per_mol": 2}

### C9H20NO2PS

{"isomer": "CC(C)[C@@H]1[C@H](C)[C@H]1S(=O)(=O)NP(C)C", "delta_h_relative_to_the_lowest_isomer_listed_kj_per_mol": 0}
{"isomer": "CC(C)[C@@H]1[C@@H](C)[C@H]1S(=O)(=O)NP(C)C", "delta_h_relative_to_the_lowest_isomer_listed_kj_per_mol": 3}
{"isomer": "CC(C)[C@@H]1[C@@H](C)[C@@H]1S(=O)(=O)NP(C)C", "delta_h_relative_to_the_lowest_isomer_listed_kj_per_mol": 4}
{"isomer": "CC(C)[C@@H]1[C@H](C)[C@@H]1S(=O)(=O)NP(C)C", "delta_h_relative_to_the_lowest_isomer_listed_kj_per_mol": 16}